## Computed conformers (isolated molecules, atoms numbered as in the SMILES, hydrogens last, ±0.1 kcal/mol)

### CO[C@H](O)C(=O)OCC(C)=O

| conformer | shape | relative energy (kcal/mol) |
| --- | --- | --- |
| 1 | C1-O2-C3-O4 -67°; O2-C3-O4-H16 -83°; O2-C3-C5-O6 99°; C3-C5-O7-C8 176°; C5-O7-C8-C9 -88°; hydrogen bond O4-H···O6 2.20 Å | 0.00 |
| 2 | C1-O2-C3-O4 -66°; O2-C3-O4-H16 -84°; O2-C3-C5-O6 99°; C3-C5-O7-C8 175°; C5-O7-C8-C9 -79°; hydrogen bond O4-H···O6 2.19 Å | 0.00 |
| 3 | C1-O2-C3-O4 -67°; O2-C3-O4-H16 -86°; O2-C3-C5-O6 102°; C3-C5-O7-C8 -178°; C5-O7-C8-C9 72°; hydrogen bond O4-H···O6 2.18 Å | 0.25 |
| 4 | C1-O2-C3-O4 -67°; O2-C3-O4-H16 -85°; O2-C3-C5-O6 102°; C3-C5-O7-C8 175°; C5-O7-C8-C9 -153°; hydrogen bond O4-H···O6 2.20 Å | 1.12 |
| 5 | C1-O2-C3-O4 -68°; O2-C3-O4-H16 -83°; O2-C3-C5-O6 101°; C3-C5-O7-C8 177°; C5-O7-C8-C9 -73° | 1.26 |

### CO[C@H](O)C(=O)OCCO

| conformer | shape | relative energy (kcal/mol) |
| --- | --- | --- |
| 1 | C1-O2-C3-O4 -65°; O2-C3-O4-H15 -89°; O2-C3-C5-O6 106°; C3-C5-O7-C8 176°; C5-O7-C8-C9 -168°; hydrogen bond O4-H···O6 2.15 Å | 0.00 |
| 2 | C1-O2-C3-O4 -70°; O2-C3-O4-H15 -67°; O2-C3-C5-O6 -107°; C3-C5-O7-C8 -178°; C5-O7-C8-C9 169° | 1.86 |

### CO[C@H](O)C(=O)OCCl

| conformer | shape | relative energy (kcal/mol) |
| --- | --- | --- |
| 1 | C1-O2-C3-O4 -67°; O2-C3-O4-H14 -84°; O2-C3-C5-O6 101°; C3-C5-O7-C8 178°; C5-O7-C8-Cl9 85°; hydrogen bond O4-H···O6 2.21 Å | 0.00 |
| 2 | C1-O2-C3-O4 61°; O2-C3-O4-H14 -108°; O2-C3-C5-O6 114°; C3-C5-O7-C8 175°; C5-O7-C8-Cl9 -82°; hydrogen bond O4-H···O6 2.09 Å | 0.95 |
| 3 | C1-O2-C3-O4 -68°; O2-C3-O4-H14 -82°; O2-C3-C5-O6 99°; C3-C5-O7-C8 177°; C5-O7-C8-Cl9 177° | 1.55 |
| 4 | C1-O2-C3-O4 -69°; O2-C3-O4-H14 -67°; O2-C3-C5-O6 -98°; C3-C5-O7-C8 -179°; C5-O7-C8-Cl9 -171° | 2.87 |
| 5 | C1-O2-C3-O4 60°; O2-C3-O4-H14 -110°; O2-C3-C5-O6 115°; C3-C5-O7-C8 178°; C5-O7-C8-Cl9 -176°; hydrogen bond O4-H···O6 2.07 Å | 3.09 |

### CO[C@H](O)C(=O)OCF

| conformer | shape | relative energy (kcal/mol) |
| --- | --- | --- |
| 1 | C1-O2-C3-O4 -67°; O2-C3-O4-H14 -85°; O2-C3-C5-O6 103°; C3-C5-O7-C8 178°; C5-O7-C8-F9 84°; hydrogen bond O4-H···O6 2.20 Å | 0.00 |
| 2 | C1-O2-C3-O4 62°; O2-C3-O4-H14 -109°; O2-C3-C5-O6 115°; C3-C5-O7-C8 175°; C5-O7-C8-F9 -81°; hydrogen bond O4-H···O6 2.08 Å | 1.11 |
| 3 | C1-O2-C3-O4 -69°; O2-C3-O4-H14 -67°; O2-C3-C5-O6 -103°; C3-C5-O7-C8 179°; C5-O7-C8-F9 -86° | 1.40 |
| 4 | C1-O2-C3-O4 -68°; O2-C3-O4-H14 -83°; O2-C3-C5-O6 99°; C3-C5-O7-C8 177°; C5-O7-C8-F9 179°; hydrogen bond O4-H···O6 2.21 Å | 1.41 |
| 5 | C1-O2-C3-O4 -69°; O2-C3-O4-H14 -66°; O2-C3-C5-O6 -100°; C3-C5-O7-C8 -180°; C5-O7-C8-F9 -173° | 2.80 |

### CO[C@H](O)C(=O)OCN

| conformer | shape | relative energy (kcal/mol) |
| --- | --- | --- |
| 1 | C1-O2-C3-O4 -66°; O2-C3-O4-H14 -87°; O2-C3-C5-O6 102°; C3-C5-O7-C8 177°; C5-O7-C8-N9 -178°; hydrogen bond O4-H···O6 2.15 Å | 0.00 |
| 2 | C1-O2-C3-O4 -66°; O2-C3-O4-H14 -86°; O2-C3-C5-O6 101°; C3-C5-O7-C8 179°; C5-O7-C8-N9 71°; hydrogen bond O4-H···O6 2.16 Å | 1.63 |
| 3 | C1-O2-C3-O4 -70°; O2-C3-O4-H14 -69°; O2-C3-C5-O6 -96°; C3-C5-O7-C8 -178°; C5-O7-C8-N9 -174° | 1.81 |
| 4 | C1-O2-C3-O4 -66°; O2-C3-O4-H14 -86°; O2-C3-C5-O6 100°; C3-C5-O7-C8 177°; C5-O7-C8-N9 177°; hydrogen bond O4-H···O6 2.15 Å | 3.40 |
| 5 | C1-O2-C3-O4 -160°; O2-C3-O4-H14 -72°; O2-C3-C5-O6 -91°; C3-C5-O7-C8 -175°; C5-O7-C8-N9 178° | 3.51 |